## Calculated electron affinities of radicals (gas phase, 298.15 K, machine-learned potential, ±0.03 eV)

radical	anion	electron affinity (eV)
O=C([CH]B(O)O)NCc1ccc([N+](=O)[O-])cc1	O=C([CH-]B(O)O)NCc1ccc([N+](=O)[O-])cc1	2.689
[O]B(O)CC(=O)NCc1ccc([N+](=O)[O-])cc1	O=C(CB([O-])O)NCc1ccc([N+](=O)[O-])cc1	4.064
O=C(CB(O)O)[N]Cc1ccc([N+](=O)[O-])cc1	O=C(CB(O)O)[N-]Cc1ccc([N+](=O)[O-])cc1	3.737